Conformers, calculated (gas phase, atoms numbered as in the SMILES, hydrogens last, from a machine-learned potential, ±0.004 eV):

C=C[C@H](OC(=O)CCCl)C(C)=O

conformer: shape | relative energy (eV)
- 1: C1-C2-C3-O4 -130°; C2-C3-O4-C5 177°; C3-O4-C5-O6 -5°; O4-C5-C7-C8 150°; C5-C7-C8-Cl9 -70° | 0.000
- 2: C1-C2-C3-O4 -131°; C2-C3-O4-C5 178°; C3-O4-C5-O6 -5°; O4-C5-C7-C8 -178°; C5-C7-C8-Cl9 -180° | 0.006
- 3: C1-C2-C3-O4 -130°; C2-C3-O4-C5 176°; C3-O4-C5-O6 -2°; O4-C5-C7-C8 44°; C5-C7-C8-Cl9 61° | 0.022
- 4: C1-C2-C3-O4 2°; C2-C3-O4-C5 168°; C3-O4-C5-O6 3°; O4-C5-C7-C8 179°; C5-C7-C8-Cl9 179° | 0.035
- 5: C1-C2-C3-O4 9°; C2-C3-O4-C5 172°; C3-O4-C5-O6 -6°; O4-C5-C7-C8 -175°; C5-C7-C8-Cl9 -178° | 0.043

CC(=O)[C@]12CCC[C@H](B(O)O)[C@@H]1CN2

- 1: C1-C2-C4-C5 -61°; C7-C8-B9-O10 5°; C8-B9-O10-H25 178°; C8-B9-O11-H26 180°; C2 on C4 axial; N14 on C4 equatorial; B9 on C8 axial; C13 on C12 equatorial | 0.000
- 2: C1-C2-C4-C5 -59°; C7-C8-B9-O10 21°; C8-B9-O10-H25 -11°; C8-B9-O11-H26 -176° | 0.011
- 3: C1-C2-C4-C5 -57°; C7-C8-B9-O10 -169°; C8-B9-O10-H25 -178°; C8-B9-O11-H26 179° | 0.102

CC(=O)[C@]12CCC[C@@H](B(O)O)[C@@H]1CN2

- 1: C1-C2-C4-C5 -55°; C7-C8-B9-O10 -82°; C8-B9-O10-H25 -4°; C8-B9-O11-H26 -178°; C2 on C4 axial; N14 on C4 equatorial; B9 on C8 equatorial; C13 on C12 equatorial | 0.000
- 2: C1-C2-C4-C5 -54°; C7-C8-B9-O10 132°; C8-B9-O10-H25 179°; C8-B9-O11-H26 -179°; C2 on C4 axial; N14 on C4 equatorial; B9 on C8 equatorial; C13 on C12 equatorial | 0.123
- 3: C1-C2-C4-C5 -54°; C7-C8-B9-O10 -125°; C8-B9-O10-H25 -179°; C8-B9-O11-H26 179°; C2 on C4 axial; N14 on C4 equatorial; B9 on C8 equatorial; C13 on C12 equatorial | 0.148
- 4: C1-C2-C4-C5 175°; C7-C8-B9-O10 -20°; C8-B9-O10-H25 1°; C8-B9-O11-H26 -2°; C2 on C4 axial; N14 on C4 equatorial; B9 on C8 equatorial; C13 on C12 equatorial | 0.299
- 5: C1-C2-C4-C5 174°; C7-C8-B9-O10 104°; C8-B9-O10-H25 -178°; C8-B9-O11-H26 178°; C2 on C4 axial; N14 on C4 equatorial; B9 on C8 equatorial; C13 on C12 equatorial | 0.302

COC(=O)[C@]1(/C=N/O)CS[C@@]2([N+](=O)[O-])[C@@H](CC[C@@H]2NO)[C@@H]1Cl

- 1: C1-O2-C3-O4 -1°; O2-C3-C5-C6 53°; C3-C5-C6-N7 -129°; C6-N7-O8-H27 180°; S10-C11-N12-O13 -37°; C3 on C5 axial; C6 on C5 equatorial; N12 on C11 axial; C18 on C11 equatorial; C16 on C15 equatorial; Cl22 on C21 equatorial | 0.000
- 2: C1-O2-C3-O4 0°; O2-C3-C5-C6 -141°; C3-C5-C6-N7 170°; C6-N7-O8-H27 178°; S10-C11-N12-O13 148°; C3 on C5 axial; C6 on C5 equatorial; N12 on C11 axial; C18 on C11 equatorial; C16 on C15 equatorial; Cl22 on C21 equatorial | 0.048
- 3: C1-O2-C3-O4 0°; O2-C3-C5-C6 -141°; C3-C5-C6-N7 159°; C6-N7-O8-H27 178°; S10-C11-N12-O13 110°; C3 on C5 axial; C6 on C5 equatorial; N12 on C11 axial; C18 on C11 equatorial; C16 on C15 equatorial; Cl22 on C21 equatorial; hydrogen bond N19-H···O14 2.11 Å | 0.094
- 4: C1-O2-C3-O4 5°; O2-C3-C5-C6 -58°; C3-C5-C6-N7 98°; C6-N7-O8-H27 -172°; S10-C11-N12-O13 153° | 0.121

CN(C)CC#CCC=O

- 1: C1-N2-C4-C5 63°; C6-C7-C8-O9 137° | 0.000
- 2: C1-N2-C4-C5 -63°; C6-C7-C8-O9 -137° | 0.000
- 3: C1-N2-C4-C5 63°; C6-C7-C8-O9 -137° | 0.001
- 4: C1-N2-C4-C5 174°; C6-C7-C8-O9 140° | 0.039
- 5: C1-N2-C4-C5 62°; C6-C7-C8-O9 0° | 0.041

CO[C@H]1CNC[C@H]2CCCC[C@]21C(=O)Nc1ncn[nH]1

- 1: C1-O2-C3-C4 85°; C11-C12-C13-O14 -124°; C12-C13-N15-C16 177°; C13-N15-C16-N17 -174°; O2 on C3 equatorial; C8 on C7 equatorial; C11 on C12 axial; C13 on C12 equatorial; C6 on C7 axial; C13 on C12 axial; C3 on C12 equatorial; hydrogen bond N15-H···O2 2.03 Å; hydrogen bond N20-H···O14 2.10 Å | 0.000
- 2: C1-O2-C3-C4 134°; C11-C12-C13-O14 18°; C12-C13-N15-C16 -175°; C13-N15-C16-N17 179°; O2 on C3 equatorial; C8 on C7 equatorial; C11 on C12 axial; C13 on C12 equatorial; C6 on C7 axial; C13 on C12 axial; C3 on C12 equatorial; hydrogen bond N20-H···O14 2.10 Å | 0.177
- 3: C1-O2-C3-C4 79°; C11-C12-C13-O14 -124°; C12-C13-N15-C16 175°; C13-N15-C16-N17 -175°; hydrogen bond N15-H···O2 2.13 Å; hydrogen bond N20-H···O14 2.11 Å | 0.254
- 4: C1-O2-C3-C4 72°; C11-C12-C13-O14 -110°; C12-C13-N15-C16 179°; C13-N15-C16-N17 -175°; hydrogen bond N15-H···O2 1.87 Å; hydrogen bond N20-H···O14 2.10 Å | 0.340